A relaxed molecule: computed positions (Å); atoms in no particular order

22
C7H13NO
H -1.424 -0.559 3.731
H 1.474 0.886 -3.335
H 0.051 -0.146 -3.142
H 0.132 2.872 -2.703
C 0.305 -1.482 3.164
N -0.902 -1.386 3.987
C 0.835 0.624 -1.314
H -1.509 -2.175 3.808
H 0.790 -2.429 3.405
C 0.544 0.755 -2.775
C 0.315 -0.326 -0.522
C 0.568 -0.424 0.904
H 0.991 -0.691 3.470
O -1.630 1.808 -2.443
H 1.209 0.336 1.344
H -1.484 1.566 -1.524
C 0.065 -1.387 1.689
H -0.540 2.053 -4.115
H -0.578 -2.145 1.248
C -0.357 1.955 -3.047
H 1.477 1.379 -0.870
H -0.327 -1.085 -0.962

SMILES: NC/C=C/C=C/CCO